**Bond strengths (computed, gas phase, 298.15 K, machine-learned potential, ±0.6 kcal/mol)**

CC(C)(C)C12COC(C(N)=O)CC1CCS2

{"bond": "C-C", "radicals_formed": "tert-butyl radical, C[C](C)C + NC(=O)C1CC2CCS[C]2CO1", "bond_dissociation_enthalpy_kcal_per_mol": 72.5}
{"bond": "C-C", "radicals_formed": "methyl radical, [CH3] + C[C](C)C12COC(C(N)=O)CC1CCS2", "bond_dissociation_enthalpy_kcal_per_mol": 80.9}
{"bond": "C-H", "radicals_formed": "CC(C)(C)C12CO[C](C(N)=O)CC1CCS2 + hydrogen atom, [H]", "bond_dissociation_enthalpy_kcal_per_mol": 84.8}
{"bond": "C-C", "radicals_formed": "CC(C)(C)C12CO[CH]CC1CCS2 + N[C]=O", "bond_dissociation_enthalpy_kcal_per_mol": 84.9}
{"bond": "C-H", "radicals_formed": "CC(C)(C)C12COC(C(N)=O)CC1C[CH]S2 + hydrogen atom, [H]", "bond_dissociation_enthalpy_kcal_per_mol": 91.0}
{"bond": "C-H", "radicals_formed": "CC(C)(C)C12[CH]OC(C(N)=O)CC1CCS2 + hydrogen atom, [H]", "bond_dissociation_enthalpy_kcal_per_mol": 94.6}
{"bond": "C-H", "radicals_formed": "CC(C)(C)C12COC(C(N)=O)C[C]1CCS2 + hydrogen atom, [H]", "bond_dissociation_enthalpy_kcal_per_mol": 94.6}
{"bond": "C-H", "radicals_formed": "CC(C)(C)C12COC(C(N)=O)[CH]C1CCS2 + hydrogen atom, [H]", "bond_dissociation_enthalpy_kcal_per_mol": 98.0}
{"bond": "C-H", "radicals_formed": "CC(C)(C)C12COC(C(N)=O)CC1[CH]CS2 + hydrogen atom, [H]", "bond_dissociation_enthalpy_kcal_per_mol": 98.2}
{"bond": "C-H", "radicals_formed": "[CH2]C(C)(C)C12COC(C(N)=O)CC1CCS2 + hydrogen atom, [H]", "bond_dissociation_enthalpy_kcal_per_mol": 101.1}
{"bond": "C-N", "radicals_formed": "CC(C)(C)C12COC([C]=O)CC1CCS2 + amino radical, [NH2]", "bond_dissociation_enthalpy_kcal_per_mol": 102.3}
{"bond": "N-H", "radicals_formed": "CC(C)(C)C12COC(C([NH])=O)CC1CCS2 + hydrogen atom, [H]", "bond_dissociation_enthalpy_kcal_per_mol": 116.1}

CC(C)(C)C12NCSCC1CCCC2C(N)=O

{"bond": "C-C", "radicals_formed": "tert-butyl radical, C[C](C)C + NC(=O)C1CCCC2CSCN[C]21", "bond_dissociation_enthalpy_kcal_per_mol": 59.1}
{"bond": "C-C", "radicals_formed": "methyl radical, [CH3] + C[C](C)C12NCSCC1CCCC2C(N)=O", "bond_dissociation_enthalpy_kcal_per_mol": 73.3}
{"bond": "C-C", "radicals_formed": "CC(C)(C)C12[CH]CCCC1CSCN2 + N[C]=O", "bond_dissociation_enthalpy_kcal_per_mol": 78.4}
{"bond": "C-H", "radicals_formed": "CC(C)(C)C12NCSCC1CCC[C]2C(N)=O + hydrogen atom, [H]", "bond_dissociation_enthalpy_kcal_per_mol": 86.5}
{"bond": "C-H", "radicals_formed": "CC(C)(C)C12N[CH]SCC1CCCC2C(N)=O + hydrogen atom, [H]", "bond_dissociation_enthalpy_kcal_per_mol": 86.7}
{"bond": "C-H", "radicals_formed": "CC(C)(C)C12NCS[CH]C1CCCC2C(N)=O + hydrogen atom, [H]", "bond_dissociation_enthalpy_kcal_per_mol": 88.6}
{"bond": "N-H", "radicals_formed": "CC(C)(C)C12[N]CSCC1CCCC2C(N)=O + hydrogen atom, [H]", "bond_dissociation_enthalpy_kcal_per_mol": 92.1}
{"bond": "C-H", "radicals_formed": "CC(C)(C)C12NCSC[C]1CCCC2C(N)=O + hydrogen atom, [H]", "bond_dissociation_enthalpy_kcal_per_mol": 92.6}
{"bond": "C-H", "radicals_formed": "CC(C)(C)C12NCSCC1CC[CH]C2C(N)=O + hydrogen atom, [H]", "bond_dissociation_enthalpy_kcal_per_mol": 94.1}
{"bond": "C-H", "radicals_formed": "CC(C)(C)C12NCSCC1C[CH]CC2C(N)=O + hydrogen atom, [H]", "bond_dissociation_enthalpy_kcal_per_mol": 96.1}
{"bond": "C-H", "radicals_formed": "CC(C)(C)C12NCSCC1[CH]CCC2C(N)=O + hydrogen atom, [H]", "bond_dissociation_enthalpy_kcal_per_mol": 96.1}
{"bond": "C-H", "radicals_formed": "[CH2]C(C)(C)C12NCSCC1CCCC2C(N)=O + hydrogen atom, [H]", "bond_dissociation_enthalpy_kcal_per_mol": 100.1}
{"bond": "C-N", "radicals_formed": "CC(C)(C)C12NCSCC1CCCC2[C]=O + amino radical, [NH2]", "bond_dissociation_enthalpy_kcal_per_mol": 100.5}
{"bond": "N-H", "radicals_formed": "CC(C)(C)C12NCSCC1CCCC2C([NH])=O + hydrogen atom, [H]", "bond_dissociation_enthalpy_kcal_per_mol": 109.6}

CC(C)(C)C1CC(C(=O)O)CCC1O

{"bond": "C-C", "radicals_formed": "tert-butyl radical, C[C](C)C + O=C(O)C1C[CH]C(O)CC1", "bond_dissociation_enthalpy_kcal_per_mol": 83.2}
{"bond": "C-C", "radicals_formed": "methyl radical, [CH3] + C[C](C)C1CC(C(=O)O)CCC1O", "bond_dissociation_enthalpy_kcal_per_mol": 83.4}
{"bond": "C-H", "radicals_formed": "CC(C)(C)C1C[C](C(=O)O)CCC1O + hydrogen atom, [H]", "bond_dissociation_enthalpy_kcal_per_mol": 90.4}
{"bond": "C-C", "radicals_formed": "CC(C)(C)C1C[CH]CCC1O + O=[C]O", "bond_dissociation_enthalpy_kcal_per_mol": 92.4}
{"bond": "C-O", "radicals_formed": "CC(C)(C)C1[CH]CCC(C(=O)O)C1 + hydroxyl radical, [OH]", "bond_dissociation_enthalpy_kcal_per_mol": 94.3}
{"bond": "C-H", "radicals_formed": "CC(C)(C)C1CC(C(=O)O)CC[C]1O + hydrogen atom, [H]", "bond_dissociation_enthalpy_kcal_per_mol": 94.9}
{"bond": "C-H", "radicals_formed": "CC(C)(C)[C]1CC(C(=O)O)CCC1O + hydrogen atom, [H]", "bond_dissociation_enthalpy_kcal_per_mol": 97.1}
{"bond": "C-H", "radicals_formed": "CC(C)(C)C1CC(C(=O)O)C[CH]C1O + hydrogen atom, [H]", "bond_dissociation_enthalpy_kcal_per_mol": 99.7}
{"bond": "C-H", "radicals_formed": "CC(C)(C)C1[CH]C(C(=O)O)CCC1O + hydrogen atom, [H]", "bond_dissociation_enthalpy_kcal_per_mol": 99.8}
{"bond": "C-H", "radicals_formed": "CC(C)(C)C1CC(C(=O)O)[CH]CC1O + hydrogen atom, [H]", "bond_dissociation_enthalpy_kcal_per_mol": 100.3}
{"bond": "C-H", "radicals_formed": "[CH2]C(C)(C)C1CC(C(=O)O)CCC1O + hydrogen atom, [H]", "bond_dissociation_enthalpy_kcal_per_mol": 101.8}
{"bond": "O-H", "radicals_formed": "CC(C)(C)C1CC(C(=O)O)CCC1[O] + hydrogen atom, [H]", "bond_dissociation_enthalpy_kcal_per_mol": 104.5}
{"bond": "O-H", "radicals_formed": "CC(C)(C)C1CC(C([O])=O)CCC1O + hydrogen atom, [H]", "bond_dissociation_enthalpy_kcal_per_mol": 108.7}
{"bond": "C-O", "radicals_formed": "CC(C)(C)C1CC([C]=O)CCC1O + hydroxyl radical, [OH]", "bond_dissociation_enthalpy_kcal_per_mol": 109.0}